**Calculated reaction energies (isolated molecules, 298.15 K, ±0.7 kcal/mol)**

| reaction | type | heat of reaction (kcal/mol) | Gibbs energy of reaction (kcal/mol) |
| --- | --- | --- | --- |
| NC(=O)c1cccnc1 + ClCl ⇌ NC(=O)c1ccc(Cl)nc1 + Cl | chlorination of the aromatic ring | -30.5 | -30.0 |
| NC(=O)c1cccnc1 + O ⇌ N + O=C(O)c1cccnc1 | hydrolysis of the C(=O)-N bond | 0.3 | 0.5 |
| NC(=O)c1cccnc1 + C ⇌ Cc1cccnc1 + NC=O | exchange of groups with methane | 7.6 | 4.6 |
| NC(=O)c1cccnc1 + O[N+](=O)[O-] ⇌ NC(=O)c1ccc([N+](=O)[O-])nc1 + O | nitration of the aromatic ring with nitric acid | -27.5 | -26.3 |
| NC(=O)c1cccnc1Br + O ⇌ N + O=C(O)c1cccnc1Br | hydrolysis of the C(=O)-N bond | 3.7 | 3.7 |
| NC(=O)c1cccnc1Br + ClCl ⇌ NC(=O)c1c(Cl)ccnc1Br + Cl | chlorination of the aromatic ring | -26.0 | -25.9 |
| NC(=O)c1cccnc1Br + O[N+](=O)[O-] ⇌ NC(=O)c1cc([N+](=O)[O-])cnc1Br + O | nitration of the aromatic ring with nitric acid | -25.9 | -24.6 |
| NC(=O)c1cccnc1Br + O[N+](=O)[O-] ⇌ NC(=O)c1ccc([N+](=O)[O-])nc1Br + O | nitration of the aromatic ring with nitric acid | -26.2 | -24.9 |
| NC(=O)c1cccnc1C1CO1 + ClCl ⇌ NC(=O)c1cccnc1C1OC1Cl + Cl | chlorination of a saturated carbon | -30.0 | -29.6 |
| NC(=O)c1cccnc1C1CO1 + O[N+](=O)[O-] ⇌ NC(=O)c1cc([N+](=O)[O-])cnc1C1CO1 + O | nitration of the aromatic ring with nitric acid | -26.8 | -25.5 |
| NC(=O)c1cccnc1C1CO1 + O ⇌ N + O=C(O)c1cccnc1C1CO1 | hydrolysis of the C(=O)-N bond | 3.6 | 3.4 |
| NC(=O)c1cccnc1C1CO1 + O[N+](=O)[O-] ⇌ NC(=O)c1ccc([N+](=O)[O-])nc1C1CO1 + O | nitration of the aromatic ring with nitric acid | -27.9 | -26.5 |